Calculated enthalpies of homolysis of CCOC(Oc1nnn(C#N)n1)C(=O)O (isolated molecules, 298.15 K, machine-learned potential, ±3 kJ/mol)

bond: radicals formed; enthalpy of homolysis (kJ/mol)
- C-O: CCO[CH]C(=O)O + N#Cn1nnc([O])n1; 262
- C-O: CC[O] + N#Cn1nnc(O[CH]C(=O)O)n1; 347
- C-C: CCO[CH]Oc1nnn(C#N)n1 + O=[C]O; 362
- C-O: ethyl radical ([CH2]C) + N#Cn1nnc(OC([O])C(=O)O)n1; 366
- C-H: CCO[C](Oc1nnn(C#N)n1)C(=O)O + hydrogen atom ([H]); 380
- C-C: methyl radical ([CH3]) + [CH2]OC(Oc1nnn(C#N)n1)C(=O)O; 381
- C-H: C[CH]OC(Oc1nnn(C#N)n1)C(=O)O + hydrogen atom ([H]); 408
- C-N: CCOC(OC1=N[N]N=N1)C(=O)O + [C]#N; 416
- C-H: [CH2]COC(Oc1nnn(C#N)n1)C(=O)O + hydrogen atom ([H]); 431
- C-O: CCOC([C]=O)Oc1nnn(C#N)n1 + hydroxyl radical ([OH]); 459
- C-O: CCOC([O])C(=O)O + N#Cn1n[c]nn1; 463
- O-H: CCOC(Oc1nnn(C#N)n1)C([O])=O + hydrogen atom ([H]); 469